**Computed interaction energies (isolated molecules, molecules kept rigid in the shapes that they have in contact, zero with the same shapes far apart, from a machine-learned potential, ±0.4 kJ/mol)**

**O=[N+]([O-])/C=C/O and pyridine (c1ccncc1), H···N**

distance (Å): interaction energy (kJ/mol)
1.32: -23
1.52: -55
1.72: -62
1.92: -59
2.12: -51
2.42: -39
2.72: -29
3.22: -18
3.72: -12
4.72: -6
5.72: -3
7.72: -1

**CC(=O)/C=C/O and acetylene (C#C), H···C**

1.96: -9
2.16: -16
2.36: -18
2.56: -17
2.76: -15
3.06: -12
3.36: -9
3.86: -5
4.36: -3
5.36: -1
6.36: -1
8.36: 0

**C=C[C@@H](Br)C=O and methanol (CO), O···H**

1.61: -14
1.81: -26
2.01: -29
2.21: -28
2.41: -25
2.71: -20
3.01: -15
3.51: -10
4.01: -6
5.01: -3
6.01: -1
8.01: 0

**water (O) and acetonitrile (CC#N), H···N**

1.67: -7
1.87: -18
2.07: -20
2.27: -19
2.47: -17
2.77: -13
3.07: -10
3.57: -7
4.07: -5
5.07: -2
6.07: -1
8.07: -1

**[SiH3]CO[SiH3] and dimethyl ether (COC), Si···O**

2.32: -8
2.52: -18
2.72: -20
2.92: -19
3.12: -16
3.42: -12
3.72: -9
4.22: -5
4.72: -3
5.72: -1
6.72: 0
8.72: 0

**CC#CC=S and hydrogen chloride (Cl), S···H**

2.02: -16
2.22: -24
2.42: -26
2.62: -25
2.82: -22
3.12: -19
3.42: -15
3.92: -10
4.42: -7
5.42: -3
6.42: -1
8.42: 0